Electron affinities of radicals, computed (gas phase, 298.15 K, machine-learned potential, ±0.02 eV)

radical	anion	electron affinity (eV)
O=C[C]1CC(=O)NC1=O	O=C[C-]1CC(=O)NC1=O	3.199
O=CC1[CH]C(=O)NC1=O	O=CC1[CH-]C(=O)NC1=O	2.476
O=CC1CC(=O)[N]C1=O	O=CC1CC(=O)[N-]C1=O	4.426